Computed conformers of CC(=O)C(=O)C(=O)S(C)(=O)=O (isolated molecules, atoms numbered as in the SMILES, hydrogens last, ±0.4 kJ/mol)

conformer: shape, energy above the lowest (kJ/mol)
- 1: C1-C2-C4-O5 16°; C2-C4-C6-O7 -110°; C4-C6-S8-C9 -119°, 0.0
- 2: C1-C2-C4-O5 25°; C2-C4-C6-O7 -131°; C4-C6-S8-C9 133°, 4.5
- 3: C1-C2-C4-O5 -21°; C2-C4-C6-O7 129°; C4-C6-S8-C9 -133°, 4.6